Proton affinities, calculated (isolated molecules, 298.15 K, ±2 kJ/mol):

**COC(=O)C(C)CCC1CC1**

ion formed: atom, proton affinity (kJ/mol)
COC(=[OH+])C(C)CCC1CC1: O, 862.6
C[OH+]C(=O)C(C)CCC1CC1: O, 792.5

**CC(C)(C)c1cc(S)nc(C(N)=O)n1**

CC(C)(C)c1cc(S)nc(C(N)=O)[nH+]1: N, 960.8
CC(C)(C)c1cc(S)[nH+]c(C(N)=O)n1: N, 940.5
CC(C)(C)c1cc(S)nc(C(N)=[OH+])n1: O, 930.6
CC(C)(C)c1cc([SH2+])nc(C(N)=O)n1: S, 758.6

**CSc1cccc(CCS(C)(=O)=O)c1**

C[SH+]c1cccc(CCS(C)(=O)=O)c1: S, 862.1
CSc1cccc(CCS(C)(=O)=[OH+])c1: O, 849.0

**CS(=O)(=O)c1cn[nH]c1CSc1cc(N)ccc1Cl**

CS(=O)(=O)c1cn[nH]c1CSc1cc([NH3+])ccc1Cl: N, 940.4
CS(=O)(=O)c1c[nH+][nH]c1CSc1cc(N)ccc1Cl: N, 898.2
CS(=O)(=O)c1cn[nH]c1C[SH+]c1cc(N)ccc1Cl: S, 869.5

**CN(C)COC(=N)CCc1ccccc1**

C[NH+](C)COC(=N)CCc1ccccc1: N, 991.5
CN(C)COC(=[NH2+])CCc1ccccc1: N, 984.7

**N=CC=CS**

[NH2+]=CC=CS: N, 943.6

**CCc1ccnc(N)c1**

CCc1cc[nH+]c(N)c1: N, 966.0
CCc1ccnc([NH3+])c1: N, 883.5

**CC(=O)NCN=[N+]=[N-]**

CC(=[OH+])NCN=[N+]=[N-]: O, 878.4